Bonds broken and formed (calculated, isolated molecules, 298.15 K, bond dissociation enthalpies in kcal/mol, from a machine-learned potential, ±0.5 kcal/mol):

C[Si](C)(C)CC(=S)OCN + ClCl → C[Si](C)(C)CC(=S)OCCl + NCl: ΔH 6.2 kcal/mol
  broken: C-N in C[Si](C)(C)CC(=S)OCN 92.1, Cl-Cl in ClCl 57.8
  formed: C-Cl in C[Si](C)(C)CC(=S)OCCl 82.4, N-Cl in NCl 61.3